Bond strengths, calculated (isolated molecules, 298.15 K, ±0.02 eV):

**COS(=O)(=O)OCOc1ccccc1**

bond	radicals formed	bond dissociation enthalpy (eV)
C-O	methyl radical ([CH3]) + [O]S(=O)(=O)OCOc1ccccc1	3.895
O-S	methoxy radical (C[O]) + O=[S](=O)OCOc1ccccc1	3.704
O-S	CO[S](=O)=O + [O]COc1ccccc1	3.610
C-O	COS([O])(=O)=O + [CH2]Oc1ccccc1	3.949
C-O	[CH2]OS(=O)(=O)OC + phenoxy radical ([O]c1ccccc1)	3.133
C-O	COS(=O)(=O)OC[O] + phenyl radical ([c]1ccccc1)	4.345
C-H	[CH2]OS(=O)(=O)OCOc1ccccc1 + hydrogen atom ([H])	4.424
C-H	COS(=O)(=O)O[CH]Oc1ccccc1 + hydrogen atom ([H])	4.325
C-H	COS(=O)(=O)OCOc1[c]cccc1 + hydrogen atom ([H])	4.912
C-H	COS(=O)(=O)OCOc1c[c]ccc1 + hydrogen atom ([H])	4.899
C-H	COS(=O)(=O)OCOc1cc[c]cc1 + hydrogen atom ([H])	4.938

**COS(=O)(=O)OCP(C)C**

bond	radicals formed	bond dissociation enthalpy (eV)
C-O	methyl radical ([CH3]) + CP(C)COS([O])(=O)=O	3.800
O-S	methoxy radical (C[O]) + CP(C)CO[S](=O)=O	3.669
O-S	CO[S](=O)=O + CP(C)C[O]	3.377
C-O	COS([O])(=O)=O + [CH2]P(C)C	3.615
C-P	[CH2]OS(=O)(=O)OC + C[P]C	3.203
C-P	COS(=O)(=O)OC[P]C + methyl radical ([CH3])	3.311
C-H	[CH2]OS(=O)(=O)OCP(C)C + hydrogen atom ([H])	4.388
C-H	COS(=O)(=O)O[CH]P(C)C + hydrogen atom ([H])	4.214
C-H	[CH2]P(C)COS(=O)(=O)OC + hydrogen atom ([H])	4.290

**COS(=O)(=O)OCS(C)(=O)=O**

bond	radicals formed	bond dissociation enthalpy (eV)
C-O	methyl radical ([CH3]) + CS(=O)(=O)COS([O])(=O)=O	3.962
O-S	methoxy radical (C[O]) + CS(=O)(=O)CO[S](=O)=O	3.699
O-S	CO[S](=O)=O + CS(=O)(=O)C[O]	3.647
C-O	COS([O])(=O)=O + [CH2]S(C)(=O)=O	3.779
C-S	[CH2]OS(=O)(=O)OC + C[S](=O)=O	2.971
C-S	COS(=O)(=O)OC[S](=O)=O + methyl radical ([CH3])	3.160
C-H	[CH2]OS(=O)(=O)OCS(C)(=O)=O + hydrogen atom ([H])	4.471
C-H	COS(=O)(=O)O[CH]S(C)(=O)=O + hydrogen atom ([H])	4.318
C-H	[CH2]S(=O)(=O)COS(=O)(=O)OC + hydrogen atom ([H])	4.555